Heats of reaction, calculated (gas phase, 298.15 K, ±0.8 kcal/mol):

| reaction | type | ΔH (kcal/mol) |
| --- | --- | --- |
| c1ccc(Oc2cccnc2)cc1 (3-phenoxypyridine) + ClCl (chlorine) -> Clc1ccncc1Oc1ccccc1 + Cl (hydrogen chloride) | chlorination of the aromatic ring | -27.4 |
| c1ccc(Oc2cccnc2)cc1 (3-phenoxypyridine) + O[N+](=O)[O-] (nitric acid) -> O=[N+]([O-])c1ccccc1Oc1cccnc1 + O (water) | nitration of the aromatic ring with nitric acid | -24.7 |
| CC(C)CNc1cccc(Br)c1 + ClCl (chlorine) -> CC(C)CNc1cc(Br)ccc1Cl + Cl (hydrogen chloride) | chlorination of the aromatic ring | -30.3 |
| CC(C)CNc1cccc(Br)c1 + O[N+](=O)[O-] (nitric acid) -> CC(C)CNc1cccc(Br)c1[N+](=O)[O-] + O (water) | nitration of the aromatic ring with nitric acid | -24.9 |
| NCc1cc(S)cc(C(=O)O)c1 + ClCl (chlorine) -> NCc1cc(C(=O)O)cc(S)c1Cl + Cl (hydrogen chloride) | chlorination of the aromatic ring | -29.1 |
| NCc1cc(S)cc(C(=O)O)c1 + ClCl (chlorine) -> NCc1cc(S)cc(C(=O)O)c1Cl + Cl (hydrogen chloride) | chlorination of the aromatic ring | -23.6 |
| COC(=O)c1cncc(N(C)C)c1 + O[N+](=O)[O-] (nitric acid) -> COC(=O)c1cncc(N(C)C)c1[N+](=O)[O-] + O (water) | nitration of the aromatic ring with nitric acid | -19.2 |
| COC(=O)c1cncc(N(C)C)c1 + ClCl (chlorine) -> COC(=O)c1cncc(N(C)C)c1Cl + Cl (hydrogen chloride) | chlorination of the aromatic ring | -21.8 |
| CN(C)c1cnc(C(C)(C)C)nc1 + ClCl (chlorine) -> CN(C)c1cnc(C(C)(C)C)nc1Cl + Cl (hydrogen chloride) | chlorination of the aromatic ring | -30.4 |
| CN(C)c1cnc(C(C)(C)C)nc1 + ClCl (chlorine) -> CN(CCl)c1cnc(C(C)(C)C)nc1 + Cl (hydrogen chloride) | chlorination of a saturated carbon | -32.9 |
| CNc1ccc(C(=O)c2cnco2)cc1 + NO (hydroxylamine) -> CNc1ccc(C(=NO)c2cnco2)cc1 + O (water) | oxime formation | -9.6 |
| CNc1ccc(C(=O)c2cnco2)cc1 + CO (methanol) -> CNc1ccc(C(O)(OC)c2cnco2)cc1 | addition of methanol to the carbonyl group | -4.9 |